Reaction enthalpies from bond strengths (calculated, gas phase, 298.15 K, bond dissociation enthalpies in kJ/mol, ±2 kJ/mol):

COC(O)C(=O)OCF + chloromethane (CCl) -> fluoromethane (CF) + COC(O)C(=O)OCCl; broken F-C in COC(O)C(=O)OCF 480.2, C-Cl in chloromethane (CCl) 349.7; formed F-C in fluoromethane (CF) 461.5, C-Cl in COC(O)C(=O)OCCl 344.2; ΔH 829.9 - 805.7 = 24.2 kJ/mol